**Computed conformers (gas phase, atoms numbered as in the SMILES, hydrogens last, ±0.1 kcal/mol)**

O=C(O[C@@H](F)NCn1ccc(F)c1)[C@@H]1CC[C@H]2COO[C@@H]2CC1:

| conformer | shape | relative energy (kcal/mol) |
| --- | --- | --- |
| 1 | O1-C2-O3-C4 7°; C2-O3-C4-F5 82°; O3-C4-N6-C7 -177°; C4-N6-C7-N8 -67°; N6-C7-N8-C9 -64° | 0.00 |
| 2 | O1-C2-O3-C4 0°; C2-O3-C4-F5 87°; O3-C4-N6-C7 -60°; C4-N6-C7-N8 86°; N6-C7-N8-C9 -131° | 0.10 |
| 3 | O1-C2-O3-C4 0°; C2-O3-C4-F5 84°; O3-C4-N6-C7 -178°; C4-N6-C7-N8 -66°; N6-C7-N8-C9 117° | 1.22 |
| 4 | O1-C2-O3-C4 1°; C2-O3-C4-F5 84°; O3-C4-N6-C7 -178°; C4-N6-C7-N8 -172°; N6-C7-N8-C9 76° | 2.45 |

O=C(O[C@@H](F)NCn1ccc(F)c1)[C@H]1CC[C@@H]2COO[C@@H]2CC1:

| conformer | shape | relative energy (kcal/mol) |
| --- | --- | --- |
| 1 | O1-C2-O3-C4 2°; C2-O3-C4-F5 82°; O3-C4-N6-C7 -64°; C4-N6-C7-N8 167°; N6-C7-N8-C9 117° | 0.00 |
| 2 | O1-C2-O3-C4 7°; C2-O3-C4-F5 166°; O3-C4-N6-C7 -66°; C4-N6-C7-N8 72°; N6-C7-N8-C9 -110° | 0.11 |
| 3 | O1-C2-O3-C4 3°; C2-O3-C4-F5 169°; O3-C4-N6-C7 -172°; C4-N6-C7-N8 -57°; N6-C7-N8-C9 -79°; hydrogen bond N6-H···O1 2.29 Å | 0.29 |
| 4 | O1-C2-O3-C4 -6°; C2-O3-C4-F5 145°; O3-C4-N6-C7 -63°; C4-N6-C7-N8 156°; N6-C7-N8-C9 130° | 0.69 |
| 5 | O1-C2-O3-C4 1°; C2-O3-C4-F5 85°; O3-C4-N6-C7 65°; C4-N6-C7-N8 66°; N6-C7-N8-C9 -118° | 1.59 |

O=C(O[C@@H](O)[C@@H](O)c1cccnn1)n1nnc(CNB(O)O)n1:

| conformer | shape | relative energy (kcal/mol) |
| --- | --- | --- |
| 1 | O1-C2-O3-C4 5°; C2-O3-C4-O5 65°; O3-C4-O5-H25 -84°; O3-C4-C6-O7 165°; C4-C6-O7-H27 109°; hydrogen bond O7-H···N13 1.95 Å; hydrogen bond O21-H···N16 2.06 Å | 0.00 |
| 2 | O1-C2-O3-C4 -3°; C2-O3-C4-O5 67°; O3-C4-O5-H25 -73°; O3-C4-C6-O7 60°; C4-C6-O7-H27 107°; hydrogen bond O5-H···O1 2.21 Å; hydrogen bond O7-H···N13 1.96 Å | 4.39 |
| 3 | O1-C2-O3-C4 1°; C2-O3-C4-O5 83°; O3-C4-O5-H25 151°; O3-C4-C6-O7 57°; C4-C6-O7-H27 -61°; hydrogen bond O5-H···N13 1.91 Å | 5.63 |
| 4 | O1-C2-O3-C4 -7°; C2-O3-C4-O5 133°; O3-C4-O5-H25 48°; O3-C4-C6-O7 51°; C4-C6-O7-H27 110°; hydrogen bond O7-H···N13 1.95 Å | 8.31 |
| 5 | O1-C2-O3-C4 -2°; C2-O3-C4-O5 83°; O3-C4-O5-H25 66°; O3-C4-C6-O7 52°; C4-C6-O7-H27 -57° | 10.57 |

O=C(O[C@@H](O)[C@H](O)c1cccnn1)n1nnc(CNB(O)O)n1:

| conformer | shape | relative energy (kcal/mol) |
| --- | --- | --- |
| 1 | O1-C2-O3-C4 7°; C2-O3-C4-O5 77°; O3-C4-O5-H25 76°; O3-C4-C6-O7 -67°; C4-C6-O7-H27 70°; hydrogen bond O5-H···O7 2.22 Å | 0.00 |
| 2 | O1-C2-O3-C4 -7°; C2-O3-C4-O5 85°; O3-C4-O5-H25 157°; O3-C4-C6-O7 -170°; C4-C6-O7-H27 -107°; hydrogen bond O5-H···O7 2.18 Å; hydrogen bond O7-H···N13 1.97 Å | 0.46 |
| 3 | O1-C2-O3-C4 3°; C2-O3-C4-O5 66°; O3-C4-O5-H25 -77°; O3-C4-C6-O7 67°; C4-C6-O7-H27 173° | 1.69 |
| 4 | O1-C2-O3-C4 5°; C2-O3-C4-O5 77°; O3-C4-O5-H25 -170°; O3-C4-C6-O7 -57°; C4-C6-O7-H27 53°; hydrogen bond O5-H···N13 2.18 Å; hydrogen bond O21-H···N23 1.99 Å | 2.03 |
| 5 | O1-C2-O3-C4 -7°; C2-O3-C4-O5 149°; O3-C4-O5-H25 -74°; O3-C4-C6-O7 -175°; C4-C6-O7-H27 53° | 3.64 |